Isomers, calculated (gas phase, 298.15 K)

C10H13FO4S (±3 kJ/mol)

| isomer | ΔH relative to the lowest isomer listed (kJ/mol) |
| --- | --- |
| CO[C@@](O)(CS(C)(=O)=O)c1ccc(F)cc1 | 0.0 |
| CS(=O)(=O)COCOCc1ccc(F)cc1 | 82.5 |

C5H8ClN3 (±1.7 kJ/mol)

| isomer | ΔH relative to the lowest isomer listed (kJ/mol) |
| --- | --- |
| CN(C)c1cc(Cl)[nH]n1 | 85.5 |
| NCc1cc(CCl)n[nH]1 | 33.4 |
| NCc1cc(CCl)[nH]n1 | 42.6 |
| CN(C)c1cc(Cl)n[nH]1 | 89.1 |
| N#CN1CCN(Cl)CC1 | 169.7 |
| CNc1c[nH]c(CCl)n1 | 0.0 |
| CN(C)c1nc(Cl)c[nH]1 | 28.8 |
| CN(CCl)c1cn[nH]c1 | 77.9 |
| CN(C)c1c[nH]c(Cl)n1 | 37.0 |

C14H16 (±1 kJ/mol)

| isomer | ΔH relative to the lowest isomer listed (kJ/mol) |
| --- | --- |
| C#C[C@H]1CC[C@@H](c2ccccc2)CC1 | 0.0 |
| C#C[C@H]1CC[C@H](c2ccccc2)CC1 | 0.0 |

C9H11N7O2 (±1.2 kJ/mol)

| isomer | ΔH relative to the lowest isomer listed (kJ/mol) |
| --- | --- |
| NCCOC(=O)c1nnnn1/C=C/c1cc[nH]n1 | 0.0 |
| NCCOC(=O)c1nnnn1/C=C\c1cc[nH]n1 | 14.1 |

C7H9FO (±0.8 kJ/mol)

| isomer | ΔH relative to the lowest isomer listed (kJ/mol) |
| --- | --- |
| CC#C/C=C(/O)CCF | 9.4 |
| CC#C/C=C(\O)CCF | 0.0 |

C12H17FO2 (±3 kJ/mol)

| isomer | ΔH relative to the lowest isomer listed (kJ/mol) |
| --- | --- |
| Cc1ccc(O[C@@H](F)CC(C)C)cc1O | 0.0 |
| COC(CF)(CCc1ccccc1)OC | 102.2 |